**Bond lengths and angles (computed, gas phase, atoms numbered as in the SMILES, hydrogens last)**

**C[C@@H](CCS(C)(=O)=O)C1CC1**

bond: length (Å)
C1-C2: 1.525
C2-C3: 1.530
C3-C4: 1.527
C4-S5: 1.779
S5-C6: 1.767
S5=O7: 1.437
S5=O8: 1.435
C2-C9: 1.510
C9-C10: 1.501
C10-C11: 1.504
C11-C9: 1.506

angle: value (degrees)
C1-C2-C3: 109.0
C1-C2-C9: 110.5
C3-C2-C9: 111.8
C2-C3-C4: 115.8
C3-C4-S5: 111.8
C4-S5-C6: 103.0
C4-S5-O7: 109.5
C4-S5-O8: 108.0
C6-S5-O7: 107.5
C6-S5-O8: 108.1
O7-S5-O8: 119.5
C2-C9-C10: 119.1
C2-C9-C11: 120.8
C10-C9-C11: 60.0

**C=CO[C@@H](/C=C\CN)C(=C)C**

bond: length (Å)
C1=C2: 1.333
C2-O3: 1.355
O3-C4: 1.424
C4-C5: 1.500
C5=C6: 1.334
C6-C7: 1.496
C7-N8: 1.463
C4-C9: 1.514
C9=C10: 1.332
C9-C11: 1.498

angle: value (degrees)
C1-C2-O3: 128.3
C2-O3-C4: 116.9
O3-C4-C5: 105.8
O3-C4-C9: 113.0
C5-C4-C9: 110.1
C4-C5-C6: 126.8
C5-C6-C7: 127.2
C6-C7-N8: 109.1
C4-C9-C10: 121.9
C4-C9-C11: 114.7
C10-C9-C11: 123.4

**CCC/N=C/[S@@](C)=O**

bond: length (Å)
C1-C2: 1.521
C2-C3: 1.522
C3-N4: 1.456
N4=C5: 1.258
C5-S6: 1.807
S6-C7: 1.798
S6=O8: 1.481

angle: value (degrees)
C1-C2-C3: 112.7
C2-C3-N4: 110.3
C3-N4-C5: 117.8
N4-C5-S6: 121.3
C5-S6-C7: 95.2
C5-S6-O8: 105.5
C7-S6-O8: 108.0